Enthalpies of isomers (computed, isolated molecules, 298.15 K):

C11H15Cl2FN6OS (±1.3 kJ/mol)

isomer: ΔH relative to the lowest isomer listed (kJ/mol)
- CC(C)[C@@H](N)[C@@H](N)[C@@](Cl)(c1nc(F)c(CCl)o1)c1nnns1: 18
- CC(C)[C@@H](N)[C@@H](N)[C@](Cl)(c1nc(F)c(CCl)o1)c1nnns1: 9
- CC(C)[C@@H](N)[C@H](N)[C@](Cl)(c1nc(F)c(CCl)o1)c1nnns1: 8
- CC(C)[C@@H](N)[C@H](N)[C@@](Cl)(c1nc(F)c(CCl)o1)c1nnns1: 0

C8H15F3N2 (±1 kJ/mol)

- CN(C)[C@@H]1CCC[C@@H](C(F)(F)F)N1: 3
- CN(C)[C@@H]1CCC[C@H](C(F)(F)F)N1: 0

C9H13F3N4 (±3 kJ/mol)

- CC[C@@H](C)N(CC(F)(F)F)c1cncnn1: 129
- FC(F)(F)[C@H]1CC[C@H](Nc2nnc[nH]2)CC1: 0

C8H12O4 (±2 kJ/mol)

- CC#C[C@@](O)(CC(=O)OC)OC: 178
- C#CC[C@@](O)(CC(=O)OC)OC: 178
- CO[C@@](O)(CCO)c1ccco1: 114
- COCC(O)(O)Cc1ccco1: 106
- OCCCC(O)(O)c1ccco1: 69
- OCCC(O)(O)Cc1ccco1: 56
- C=C[C@@H](CC(=O)OC)OC(C)=O: 18
- CC(=O)C[C@@H](CC=O)OC(C)=O: 0

C7H8O2 (±0.8 kJ/mol)

- CC#C[C@@H]1O[C@H]1[C@H]1CO1: 9
- CC#C[C@@H]1O[C@@H]1[C@@H]1CO1: 7
- CC#C[C@@H]1O[C@H]1[C@@H]1CO1: 1
- CC#C[C@@H]1O[C@@H]1[C@H]1CO1: 0

C20H33NO (±1.3 kJ/mol)

- O=C(N[C@@H]1CC[C@@H]2CCCC[C@H]21)[C@@H]1CCC[C@@H]2CCCC[C@@H]21: 35
- O=C(N[C@@H]1CC[C@@H]2CCCC[C@@H]21)[C@H]1CCC[C@@H]2CCCC[C@@H]21: 25
- O=C(N[C@@H]1CC[C@@H]2CCCC[C@H]21)[C@@H]1CCC[C@H]2CCCC[C@@H]21: 0
- O=C(N[C@@H]1CC[C@@H]2CCCC[C@@H]21)[C@H]1CCC[C@H]2CCCC[C@@H]21: 0